Heats of reaction, computed (isolated molecules, 298.15 K, machine-learned potential, ±2 kJ/mol)

| reaction | type | reaction enthalpy (kJ/mol) | Gibbs energy of reaction (kJ/mol) |
| --- | --- | --- | --- |
| CN=CC(CN)OC(C)=O + O -> CC(=O)OC(C=O)CN + CN | reverse of the imine formation with methylamine | 22 | 17 |
| CC(=O)OC(C=NO)CN + O -> CC(=O)OC(C=O)CN + NO | reverse of the oxime formation | 53 | 49 |
| CC(C)C(C)CO -> CC(C)C(C)C=O + [H][H] | reverse of the hydrogenation of the C=O bond | 66 | 29 |
| CC(C)C(C)C(=O)O + O -> CC(C)C(C)C=O + OO | reverse of the oxidation of the C(=O)-H group with hydrogen peroxide | 370 | 364 |
| CC(C=NO)B(O)O + O -> CC(C=O)B(O)O + NO | reverse of the oxime formation | 52 | 44 |
| CC(CO)B(O)O -> CC(C=O)B(O)O + [H][H] | reverse of the hydrogenation of the C=O bond | 64 | 27 |
| CC(Cl)(C=O)C(=O)O + Cl -> CC(C=O)C(=O)O + ClCl | reverse of the chlorination of a saturated carbon | 108 | 104 |
| CC(=O)O + CCC=O -> CC(C=O)C(=O)O + C | reverse of the exchange of groups with methane | -3 | 7 |
| CC(C)C + CC(C)C=O -> CC(C=O)C(C)(C)C + C | reverse of the exchange of groups with methane | -9 | -1 |
| CN=CC(C)C(C)(C)C + O -> CC(C=O)C(C)(C)C + CN | reverse of the imine formation with methylamine | 22 | 16 |
| CN=CC(C)C1CCC1 + O -> CC(C=O)C1CCC1 + CN | reverse of the imine formation with methylamine | 22 | 16 |
| CCCCC(C)C=O -> CC(C=O)C1CCC1 + [H][H] | reverse of the opening of the four-membered ring with hydrogen | 141 | 111 |
| CN=CC(C)CBr + O -> CC(C=O)CBr + CN | reverse of the imine formation with methylamine | 24 | 18 |
| CC(C=O)CN + Br -> CC(C=O)CBr + N | reverse of the exchange of bromine for amino | -17 | -21 |
| CC(CC#N)C(O)O -> CC(C=O)CC#N + O | reverse of the hydration of the carbonyl group | 34 | -17 |
| CC(C=O)CC(N)=O -> CC(C=O)CC#N + O | reverse of the addition of water to the C≡N bond | 77 | 27 |
| CC(C=O)CC(=O)O + N -> CC(C=O)CC(N)=O + O | reverse of the hydrolysis of the C(=O)-N bond | -6 | -4 |
| CC(C)C=O + CC(N)=O -> CC(C=O)CC(N)=O + C | reverse of the exchange of groups with methane | -17 | 0 |
| CC(CCC#N)C(=O)O + O -> CC(C=O)CCC#N + OO | reverse of the oxidation of the C(=O)-H group with hydrogen peroxide | 370 | 364 |
| CC(CCC#N)C(O)O -> CC(C=O)CCC#N + O | reverse of the hydration of the carbonyl group | 26 | -22 |
| CC(Cl)(C=O)CCC(=O)O + Cl -> CC(C=O)CCC(=O)O + ClCl | reverse of the chlorination of a saturated carbon | 127 | 122 |
| COC(O)C(C)CCC(=O)O -> CC(C=O)CCC(=O)O + CO | reverse of the addition of methanol to the carbonyl group | 61 | 0 |
| CC(CO)CF -> CC(C=O)CF + [H][H] | reverse of the hydrogenation of the C=O bond | 76 | 38 |
| CC(CF)C(O)O -> CC(C=O)CF + O | reverse of the hydration of the carbonyl group | 38 | -12 |